Geometry, computed (gas phase, Å, at the energy minimum)

20
C8H11Br
H 1.4011 -1.4801 -1.6269
H -0.7663 1.0898 2.0232
C 1.7537 0.0258 -0.1036
H 1.6246 1.5255 1.4462
C -1.8082 0.5910 -0.3986
C 0.9687 1.0370 0.7252
C -2.3523 1.4066 -1.0995
H 0.5719 1.8155 0.0702
H 2.2334 -0.6958 0.5645
H 0.2033 -0.3730 2.1622
Br -1.4173 -2.4172 -1.5243
H -1.8836 -0.9106 1.0382
C -1.1249 -0.3666 0.4731
H 0.1006 -2.1166 0.3812
C 0.8434 -0.7217 -1.0793
H -2.8446 2.1104 -1.7235
H 2.5512 0.5227 -0.6566
C -0.1872 0.3630 1.4544
H 0.4226 -0.0283 -1.8100
C -0.2902 -1.3774 -0.3163
SMILES: C#C[C@@H]1CCCC[C@@H]1Br